Computed electron affinities of radicals (isolated molecules, 298.15 K, machine-learned potential, ±0.02 eV)

radical	anion	electron affinity (eV)
[CH2]C(=O)ONCS(C)=O	[CH2-]C(=O)ONCS(C)=O	2.454
CC(=O)O[N]CS(C)=O	CC(=O)O[N-]CS(C)=O	2.042
[CH2]S(=O)CNOC(C)=O	[CH2-]S(=O)CNOC(C)=O	2.161
[CH2]C(=O)ONC[SiH3]	[CH2-]C(=O)ONC[SiH3]	2.147
CC(=O)O[N]C[SiH3]	CC(=O)O[N-]C[SiH3]	1.473